**Tautomeric equilibria, computed (isolated molecules, 298.15 K, ±0.02 eV)**

{"tautomer_a": "COC1CCC(O)=C(C=O)C1", "tautomer_b": "COC1CCC(=O)C(C=O)C1", "delta_h_a_to_b_ev": 0.154, "delta_g_a_to_b_ev": 0.117}
{"tautomer_a": "COC1CC=C(O)C(=CO)C1", "tautomer_b": "COC1CCC(=O)C(C=O)C1", "delta_h_a_to_b_ev": -0.478, "delta_g_a_to_b_ev": -0.501}
{"tautomer_a": "COC1CC=C(O)C(C=O)C1", "tautomer_b": "COC1CCC(=O)C(C=O)C1", "delta_h_a_to_b_ev": -0.387, "delta_g_a_to_b_ev": -0.416}
{"tautomer_a": "COC1CCC(=O)C(=CO)C1", "tautomer_b": "COC1CCC(=O)C(C=O)C1", "delta_h_a_to_b_ev": 0.122, "delta_g_a_to_b_ev": 0.074}